**Isomers of C11H11FO, calculated (isolated molecules, 298.15 K, ±1 kJ/mol)**

| isomer | ΔH relative to the lowest isomer listed (kJ/mol) |
| --- | --- |
| CC(=O)[C@H]1C[C@H]1c1ccc(F)cc1 | 5.8 |
| CC(=O)[C@H]1C[C@@H]1c1ccc(F)cc1 | 0.0 |